Isomers, computed (gas phase, 298.15 K, from a machine-learned potential, ±0.3 kcal/mol)

C8H11NO3

isomer: relative enthalpy (kcal/mol)
- C#CC/N=C(\COC(C)=O)OC: 0.0
- C#CC/N=C(/COC(C)=O)OC: 4.8

C14H25NO

- C1CC[C@@H]2CCCN[C@@H]2[C@@H]2COCC[C@H]2C1: 0.0
- C1CC[C@@H]2CCCN[C@@H]2[C@H]2COCC[C@@H]2C1: 1.6
- C1CC[C@@H]2CCCN[C@@H]2[C@@H]2COCC[C@@H]2C1: 2.1
- C1CC[C@@H]2CCCN[C@H]2[C@@H]2COCC[C@@H]2C1: 2.9

C15H26N4OS

- O=C(N[C@@H]1CNC[C@@H]2CCCC[C@H]21)N[C@@H]1CS[C@@H]2CN[C@H]12: 0.0
- O=C(N[C@H]1CNC[C@@H]2CCCC[C@H]21)N[C@@H]1CS[C@@H]2CN[C@H]12: 0.3
- O=C(N[C@@H]1CNC[C@H]2CCCC[C@H]21)N[C@@H]1CS[C@H]2CN[C@H]21: 0.7
- O=C(N[C@@H]1CNC[C@H]2CCCC[C@@H]21)N[C@@H]1CS[C@@H]2CN[C@@H]12: 16.8